# Vibrations of CP(C)CC(=O)N(c1nnno1)C(C)(C)C, C9H17N4O2P (calculated, isolated molecules, harmonic)

Harmonic vibrations (cm^-1): 30, 44, 53, 62, 66, 108, 136, 160, 188, 215, 228, 230, 239, 255, 264, 298, 316, 325, 340, 360, 379, 404, 425, 449, 504, 507, 591, 658, 695, 696, 726, 755, 772, 781, 797, 828, 846, 919, 932, 945, 948, 972, 973, 979, 981, 985, 1054, 1062, 1075, 1139, 1159, 1208, 1234, 1273, 1281, 1320, 1329, 1336, 1361, 1402, 1404, 1406, 1433, 1464, 1468, 1471, 1479, 1481, 1484, 1498, 1503, 1505, 1519, 1535, 1612, 1742, 3028, 3034, 3041, 3043, 3047, 3076, 3113, 3114, 3117, 3122, 3123, 3132, 3133, 3136, 3136, 3158, 3164
Zero-point energy: 167.7 kcal/mol
Entropy at 298.15 K (vibrations below 60 cm^-1 counted as 60): 564.9 J/(mol K)
Rotational constants (GHz): 0.629, 0.420, 0.312